Conformers of N[C@H]1CCCC[C@H]1C(=O)CON[C@@H](Cc1cnccn1)OCCO, computed (isolated molecules, atoms numbered as in the SMILES, hydrogens last, ±0.004 eV):

{"conformer": "1", "shape": "H25-N1-C2-C3 173°; C6-C7-C8-O9 14°; C7-C8-C10-O11 -163°; C8-C10-O11-N12 62°; C10-O11-N12-C13 131°; N1 on C2 axial; C8 on C7 equatorial; hydrogen bond O24-H···O11 1.92 Å", "energy_above_the_lowest_ev": 0.000}
{"conformer": "2", "shape": "H25-N1-C2-C3 160°; C6-C7-C8-O9 -167°; C7-C8-C10-O11 172°; C8-C10-O11-N12 69°; C10-O11-N12-C13 158°; N1 on C2 axial; C8 on C7 equatorial; hydrogen bond N12-H···O9 2.21 Å; hydrogen bond O24-H···O21 2.26 Å", "energy_above_the_lowest_ev": 0.087}
{"conformer": "3", "shape": "H25-N1-C2-C3 54°; C6-C7-C8-O9 16°; C7-C8-C10-O11 -155°; C8-C10-O11-N12 60°; C10-O11-N12-C13 124°; N1 on C2 axial; C8 on C7 equatorial", "energy_above_the_lowest_ev": 0.162}
{"conformer": "4", "shape": "H25-N1-C2-C3 56°; C6-C7-C8-O9 -3°; C7-C8-C10-O11 155°; C8-C10-O11-N12 -72°; C10-O11-N12-C13 149°; N1 on C2 axial; C8 on C7 equatorial", "energy_above_the_lowest_ev": 0.231}
{"conformer": "5", "shape": "H25-N1-C2-C3 65°; C6-C7-C8-O9 109°; C7-C8-C10-O11 -27°; C8-C10-O11-N12 -77°; C10-O11-N12-C13 -151°; N1 on C2 equatorial; C8 on C7 axial", "energy_above_the_lowest_ev": 0.273}